**Deprotonation enthalpies, calculated (isolated molecules, 298.15 K, machine-learned potential, ±0.02 eV)**

CN(C)COC(=O)C(N)O

ion formed	atom	deprotonation enthalpy (eV)
CN(C)COC(=O)C(N)[O-]	O	15.621
CN(C)COC(=O)[C-](N)O	C	16.277
CN(C)COC(=O)C([NH-])O	N	16.315

CN(C)COC(=O)C(N)c1ccccc1

ion formed	atom	deprotonation enthalpy (eV)
CN(C)COC(=O)[C-](N)c1ccccc1	C	15.315
CN(C)COC(=O)C([NH-])c1ccccc1	N	16.450